## Calculated conformers of C=C/C=C\[C@H](C=O)C(C)C (gas phase, atoms numbered as in the SMILES, hydrogens last, from a machine-learned potential, ±0.1 kcal/mol)

conformer: shape | energy above the lowest (kcal/mol)
1: C1-C2-C3-C4 180°; C3-C4-C5-C6 -102°; C4-C5-C6-O7 -105°; C4-C5-C8-C9 -55° | 0.00
2: C1-C2-C3-C4 -179°; C3-C4-C5-C6 -154°; C4-C5-C6-O7 -21°; C4-C5-C8-C9 59° | 1.35
3: C1-C2-C3-C4 178°; C3-C4-C5-C6 59°; C4-C5-C6-O7 -117°; C4-C5-C8-C9 -169° | 1.39
4: C1-C2-C3-C4 -179°; C3-C4-C5-C6 -148°; C4-C5-C6-O7 142°; C4-C5-C8-C9 -172° | 1.56
5: C1-C2-C3-C4 -179°; C3-C4-C5-C6 39°; C4-C5-C6-O7 -138°; C4-C5-C8-C9 -164° | 2.41